# Geometry, calculated (gas phase, Å, at the energy minimum)

19
C7H8O4
O 2.093 0.395 1.897
C 1.986 0.241 -1.018
O -2.362 0.669 -0.670
C 1.149 -0.625 -0.108
H -1.867 -0.775 1.185
C -0.347 -0.774 -0.392
H 2.877 0.680 -0.545
O 0.021 -0.457 1.934
H -0.798 -2.198 1.193
H 1.632 -1.610 -0.110
C -0.973 0.492 -0.937
H -1.465 2.588 -0.472
H -1.337 1.498 1.000
C -1.432 1.582 -0.075
C 1.191 -0.156 1.338
H -0.685 0.738 -1.950
H -0.550 -1.585 -1.090
C -0.856 -1.127 1.004
O 1.724 0.423 -2.181
SMILES: O=C[C@H]1C(=O)OC[C@H]1[C@@H]1CO1